Geometry, computed (gas phase, Å, at the energy minimum)

C/C=C/[C@@H]1C[C@H]1NC(C)=O, C8H13NO

Rotational constants (GHz): 3.342, 0.579, 0.514

23
C/C=C/[C@@H]1C[C@H]1NC(C)=O C8H13NO
C -2.743 2.243 2.095
C -2.251 1.048 1.341
C -1.272 1.083 0.437
C -0.748 -0.087 -0.301
C -0.878 -1.488 0.225
C 0.459 -0.804 0.235
N 1.447 -1.252 -0.691
C 2.286 -0.372 -1.310
C 3.368 -0.997 -2.158
O 2.172 0.832 -1.185
H -2.628 2.101 3.171
H -2.194 3.138 1.809
H -3.803 2.415 1.908
H -2.736 0.101 1.554
H -0.790 2.029 0.210
H -0.740 0.006 -1.379
H -1.359 -1.641 1.179
H -1.024 -2.278 -0.497
H 0.830 -0.453 1.189
H 1.657 -2.233 -0.739
H 3.438 -0.447 -3.092
H 4.318 -0.895 -1.636
H 3.190 -2.050 -2.366

C/C=C\[C@@H]1C[C@H]1NC(C)=O, C8H13NO

Rotational constants (GHz): 2.074, 0.764, 0.614

23
C/C=C\[C@@H]1C[C@H]1NC(C)=O C8H13NO
C -2.181 1.999 -0.339
C -0.797 2.401 0.063
C 0.136 1.618 0.614
C 0.006 0.188 0.939
C 0.768 -0.383 2.111
C 1.200 -0.715 0.720
N 0.978 -2.044 0.257
C 0.695 -2.390 -1.037
C 0.430 -1.247 -1.984
O 0.656 -3.556 -1.382
H -2.333 2.168 -1.406
H -2.924 2.601 0.185
H -2.391 0.953 -0.131
H -0.533 3.436 -0.118
H 1.099 2.062 0.847
H -0.944 -0.286 0.743
H 1.390 0.291 2.681
H 0.286 -1.165 2.678
H 2.100 -0.225 0.365
H 1.256 -2.815 0.843
H 0.226 -1.660 -2.965
H 1.293 -0.582 -2.036
H -0.415 -0.649 -1.647

C/C=C/[C@@H]1C[C@H]1Oc1ccccc1, C12H14O

Rotational constants (GHz): 1.330, 0.451, 0.350

27
C/C=C/[C@@H]1C[C@H]1Oc1ccccc1 C12H14O
C -2.690 -2.658 1.850
C -1.580 -2.277 0.925
C -0.378 -1.853 1.321
C 0.709 -1.468 0.407
C 2.159 -1.635 0.824
C 1.568 -0.277 0.736
O 2.036 0.516 -0.313
C 1.144 1.405 -0.847
C -0.182 1.515 -0.441
C -1.005 2.455 -1.062
C -0.519 3.273 -2.072
C 0.812 3.151 -2.467
C 1.643 2.223 -1.860
H -2.989 -3.696 1.696
H -2.391 -2.540 2.890
H -3.575 -2.043 1.677
H -1.775 -2.358 -0.140
H -0.171 -1.770 2.385
H 0.511 -1.595 -0.649
H 2.863 -1.903 0.051
H 2.358 -2.039 1.805
H 1.355 0.267 1.649
H -0.580 0.876 0.332
H -2.036 2.537 -0.748
H -1.165 3.997 -2.547
H 1.204 3.782 -3.251
H 2.677 2.116 -2.152

C/C=C\[C@@H]1C[C@@H]1Oc1ccccc1, C12H14O

Rotational constants (GHz): 1.250, 0.526, 0.424

27
C/C=C\[C@@H]1C[C@@H]1Oc1ccccc1 C12H14O
C 2.172 -1.760 -2.255
C 2.308 -0.917 -1.027
C 1.644 0.208 -0.743
C 0.629 0.861 -1.588
C 0.573 2.381 -1.618
C -0.496 1.624 -0.927
O -0.507 1.741 0.464
C -1.041 0.692 1.161
C -1.493 -0.484 0.572
C -2.021 -1.489 1.380
C -2.096 -1.333 2.756
C -1.634 -0.151 3.333
C -1.110 0.859 2.543
H 1.500 -1.324 -2.990
H 1.795 -2.752 -2.001
H 3.142 -1.902 -2.732
H 3.020 -1.269 -0.289
H 1.853 0.703 0.198
H 0.361 0.361 -2.507
H 0.340 2.871 -2.550
H 1.277 2.893 -0.979
H -1.482 1.567 -1.374
H -1.423 -0.628 -0.495
H -2.370 -2.403 0.919
H -2.505 -2.119 3.374
H -1.684 -0.016 4.405
H -0.751 1.783 2.973

C/C=C\[C@@H]1C[C@@H]1P(C)C, C8H15P

Rotational constants (GHz): 2.483, 0.744, 0.643

24
C/C=C\[C@@H]1C[C@@H]1P(C)C C8H15P
C 2.178 2.460 1.394
C 1.613 2.265 0.021
C 1.188 1.118 -0.519
C 1.191 -0.209 0.126
C 1.306 -1.446 -0.721
C 0.001 -1.148 -0.031
P -1.444 -0.646 -1.011
C -2.327 -2.256 -1.044
C -2.404 0.191 0.312
H 2.239 1.533 1.957
H 1.566 3.160 1.965
H 3.180 2.887 1.339
H 1.547 3.156 -0.592
H 0.799 1.145 -1.531
H 1.669 -0.265 1.093
H 1.341 -1.298 -1.792
H 1.903 -2.264 -0.349
H -0.218 -1.748 0.846
H -1.785 -2.957 -1.678
H -2.426 -2.685 -0.045
H -3.321 -2.116 -1.467
H -3.401 0.434 -0.054
H -1.902 1.121 0.580
H -2.495 -0.434 1.202

C/C=C/[C@@H]1C[C@H]1[S@@](C)=O, C7H12OS

Rotational constants (GHz): 4.115, 0.575, 0.559

21
C/C=C/[C@@H]1C[C@H]1[S@@](C)=O C7H12OS
C 2.267 1.971 -2.348
C 1.664 1.344 -1.132
C 0.365 1.385 -0.834
C -0.258 0.763 0.357
C 0.381 -0.374 1.097
C -0.829 -0.625 0.245
S -2.391 -0.925 1.059
C -2.082 -2.654 1.431
O -2.331 -0.199 2.352
H 3.016 2.714 -2.071
H 1.507 2.461 -2.954
H 2.770 1.226 -2.965
H 2.342 0.837 -0.454
H -0.310 1.911 -1.502
H -0.847 1.421 0.987
H 0.225 -0.390 2.167
H 1.320 -0.770 0.742
H -0.716 -1.147 -0.697
H -1.981 -3.208 0.498
H -1.174 -2.720 2.027
H -2.937 -3.021 1.994